# Isomers (calculated, isolated molecules, 298.15 K, ±0.5 kcal/mol)

## C4H8FNS

| isomer | enthalpy above the lowest of these (kcal/mol) |
| --- | --- |
| F[C@H]1CCN(S)C1 | 0.0 |
| CNC[C@]1(F)CS1 | 7.0 |

## C9H18O4

| isomer | enthalpy above the lowest of these (kcal/mol) |
| --- | --- |
| CC(C)(C)[C@H](O)[C@@H](O)CCC(=O)O | 0.0 |
| COC(CC(=O)O)(CC(C)C)OC | 20.2 |